Computed enthalpies of isomers of C5H10ClNO (isolated molecules, 298.15 K, from a machine-learned potential, ±0.18 kcal/mol)

| isomer | enthalpy above the lowest of these (kcal/mol) |
| --- | --- |
| O[C@@H]1CCC[C@@H](Cl)N1 | 0.4 |
| O[C@@H]1CCC[C@H](Cl)N1 | 0.0 |